Reaction thermochemistry, computed (isolated molecules, 298.15 K, from a machine-learned potential, ±0.6 kcal/mol)

reaction	type	ΔH (kcal/mol)	ΔG (kcal/mol)
COCc1ccco1 + ClCl = ClCOCc1ccco1 + Cl	chlorination of a saturated carbon	-33.1	-32.2
COCc1ccco1 + O[N+](=O)[O-] = COCc1cc([N+](=O)[O-])co1 + O	nitration of the aromatic ring with nitric acid	-26.8	-25.8
COCc1ccco1 + C = COC + Cc1ccco1	exchange of groups with methane	2.9	1.4
COCc1ccco1 + ClCl = COC(Cl)c1ccco1 + Cl	chlorination of a saturated carbon	-31.9	-31.3
COCc1ccco1 + O[N+](=O)[O-] = COCc1ccc([N+](=O)[O-])o1 + O	nitration of the aromatic ring with nitric acid	-25.5	-24.4
COCc1ccco1 + ClCl = COCc1ccc(Cl)o1 + Cl	chlorination of the aromatic ring	-26.6	-26.0
COCc1ccco1 + ClCl = COCc1occc1Cl + Cl	chlorination of the aromatic ring	-26.9	-26.3
COc1ccc(C#N)o1 + O[N+](=O)[O-] = COc1oc(C#N)cc1[N+](=O)[O-] + O	nitration of the aromatic ring with nitric acid	-23.8	-22.8
COc1ccc(C#N)o1 + O = COc1ccc(C(N)=O)o1	addition of water to the C≡N bond	-22.0	-11.3
COc1ccc(C#N)o1 + O[N+](=O)[O-] = COc1cc([N+](=O)[O-])c(C#N)o1 + O	nitration of the aromatic ring with nitric acid	-22.7	-21.5
COc1ccc(C#N)o1 + ClCl = N#Cc1ccc(OCCl)o1 + Cl	chlorination of a saturated carbon	-28.1	-27.3
COc1ccc(C#N)o1 + ClCl = COc1cc(Cl)c(C#N)o1 + Cl	chlorination of the aromatic ring	-25.4	-25.0
COc1ccc(C#N)o1 + ClCl = COc1oc(C#N)cc1Cl + Cl	chlorination of the aromatic ring	-23.3	-23.4
COc1ccc(C#N)o1 + C = C#N + COc1ccc(C)o1	exchange of groups with methane	5.3	4.7
COc1ccc(CN)o1 + ClCl = COc1ccc(C(N)Cl)o1 + Cl	chlorination of a saturated carbon	-32.6	-31.8
COc1ccc(CN)o1 + O[N+](=O)[O-] = COc1oc(CN)cc1[N+](=O)[O-] + O	nitration of the aromatic ring with nitric acid	-26.5	-25.5
COc1ccc(CN)o1 + ClCl = COc1oc(CN)cc1Cl + Cl	chlorination of the aromatic ring	-23.8	-23.9
COc1ccc(CN)o1 + ClCl = COc1cc(Cl)c(CN)o1 + Cl	chlorination of the aromatic ring	-27.1	-26.8
COc1ccc(CN)o1 + C = CN + COc1ccc(C)o1	exchange of groups with methane	4.1	2.2
COc1ccc(CN)o1 + ClCl = NCc1ccc(OCCl)o1 + Cl	chlorination of a saturated carbon	-29.0	-28.3
COc1ccc(CN)o1 + O[N+](=O)[O-] = COc1cc([N+](=O)[O-])c(CN)o1 + O	nitration of the aromatic ring with nitric acid	-29.2	-27.5
COc1ccc(Cl)o1 + O[N+](=O)[O-] = COc1cc([N+](=O)[O-])c(Cl)o1 + O	nitration of the aromatic ring with nitric acid	-25.3	-24.1
COc1ccc(Cl)o1 + ClCl = COc1oc(Cl)cc1Cl + Cl	chlorination of the aromatic ring	-23.5	-23.5
COc1ccc(Cl)o1 + O[N+](=O)[O-] = COc1oc(Cl)cc1[N+](=O)[O-] + O	nitration of the aromatic ring with nitric acid	-25.4	-24.4
COc1ccc(Cl)o1 + ClCl = COc1cc(Cl)c(Cl)o1 + Cl	chlorination of the aromatic ring	-25.8	-25.5
COc1ccc(Cl)o1 + ClCl = ClCOc1ccc(Cl)o1 + Cl	chlorination of a saturated carbon	-28.8	-28.3
COc1ccc(S)o1 + O[N+](=O)[O-] = COc1cc([N+](=O)[O-])c(S)o1 + O	nitration of the aromatic ring with nitric acid	-28.4	-26.7
COc1ccc(S)o1 + ClCl = Sc1ccc(OCCl)o1 + Cl	chlorination of a saturated carbon	-28.8	-28.0
COc1ccc(S)o1 + O[N+](=O)[O-] = COc1oc(S)cc1[N+](=O)[O-] + O	nitration of the aromatic ring with nitric acid	-26.0	-25.0
COc1ccc(S)o1 + ClCl = COc1oc(S)cc1Cl + Cl	chlorination of the aromatic ring	-24.0	-24.0
COc1ccc(S)o1 + ClCl = COc1cc(Cl)c(S)o1 + Cl	chlorination of the aromatic ring	-24.6	-25.0
COc1ccc(SC)o1 + O[N+](=O)[O-] = COc1oc(SC)cc1[N+](=O)[O-] + O	nitration of the aromatic ring with nitric acid	-25.0	-23.8
COc1ccc(SC)o1 + ClCl = COc1cc(Cl)c(SC)o1 + Cl	chlorination of the aromatic ring	-26.7	-26.2
COc1ccc(SC)o1 + ClCl = COc1oc(SC)cc1Cl + Cl	chlorination of the aromatic ring	-23.3	-22.9
COc1ccc(SC)o1 + ClCl = COc1ccc(SCCl)o1 + Cl	chlorination of a saturated carbon	-27.1	-26.1
COc1ccc(SC)o1 + ClCl = CSc1ccc(OCCl)o1 + Cl	chlorination of a saturated carbon	-28.9	-28.0
COc1ccc(SC)o1 + O[N+](=O)[O-] = COc1cc([N+](=O)[O-])c(SC)o1 + O	nitration of the aromatic ring with nitric acid	-27.6	-25.7
COc1ccc(SC)o1 + OO = COc1ccc(S(C)=O)o1 + O	oxidation of the sulfur atom with hydrogen peroxide	-47.5	-45.8
CP(C)(=O)c1ccco1 + O[N+](=O)[O-] = CP(C)(=O)c1cc([N+](=O)[O-])co1 + O	nitration of the aromatic ring with nitric acid	-25.7	-24.4
CP(C)(=O)c1ccco1 + O[N+](=O)[O-] = CP(C)(=O)c1ccc([N+](=O)[O-])o1 + O	nitration of the aromatic ring with nitric acid	-24.7	-23.3
CP(C)(=O)c1ccco1 + ClCl = CP(=O)(CCl)c1ccco1 + Cl	chlorination of a saturated carbon	-23.4	-22.8
CP(C)(=O)c1ccco1 + ClCl = CP(C)(=O)c1cc(Cl)co1 + Cl	chlorination of the aromatic ring	-25.5	-24.9
CP(C)(=O)c1ccco1 + ClCl = CP(C)(=O)c1ccc(Cl)o1 + Cl	chlorination of the aromatic ring	-26.6	-26.0
CP(C)c1ccc(F)o1 + O[N+](=O)[O-] = CP(C)c1oc(F)cc1[N+](=O)[O-] + O	nitration of the aromatic ring with nitric acid	-25.7	-23.9
CP(C)c1ccc(F)o1 + O[N+](=O)[O-] = CP(C)c1cc([N+](=O)[O-])c(F)o1 + O	nitration of the aromatic ring with nitric acid	-24.2	-22.8
CP(C)c1ccc(F)o1 + ClCl = CP(C)c1oc(F)cc1Cl + Cl	chlorination of the aromatic ring	-25.8	-25.3
CP(C)c1ccc(F)o1 + ClCl = CP(C)c1cc(Cl)c(F)o1 + Cl	chlorination of the aromatic ring	-24.1	-23.7
CP(C)c1ccc(F)o1 + ClCl = CP(CCl)c1ccc(F)o1 + Cl	chlorination of a saturated carbon	-25.3	-24.7